**Bond strengths (calculated, isolated molecules, 298.15 K, machine-learned potential, ±0.5 kcal/mol)**

OB(O)OC[SiH3]:

| bond | radicals formed | bond dissociation enthalpy (kcal/mol) |
| --- | --- | --- |
| B-O | [OH] + O[B]OC[SiH3] | 148.7 |
| B-O | O[B]O + [O]C[SiH3] | 128.0 |
| O-H | [O]B(O)OC[SiH3] + [H] | 119.9 |
| Si-H | OB(O)OC[SiH2] + [H] | 92.7 |
| C-H | OB(O)O[CH][SiH3] + [H] | 91.7 |
| C-O | [O]B(O)O + [CH2][SiH3] | 89.2 |
| C-Si | [CH2]OB(O)O + [SiH3] | 79.5 |

N#CC1CCC(CN)CC1CO:

| bond | radicals formed | bond dissociation enthalpy (kcal/mol) |
| --- | --- | --- |
| C-C | [C]#N + NCC1CC[CH]C(CO)C1 | 121.7 |
| O-H | N#CC1CCC(CN)CC1C[O] + [H] | 105.5 |
| C-H | N#CC1CCC(CN)[CH]C1CO + [H] | 100.3 |
| C-H | N#CC1[CH]CC(CN)CC1CO + [H] | 100.2 |
| C-H | N#CC1CCC(CN)C[C]1CO + [H] | 100.2 |
| C-H | N#CC1C[CH]C(CN)CC1CO + [H] | 100.0 |
| N-H | N#CC1CCC(C[NH])CC1CO + [H] | 99.6 |
| C-H | N#CC1CC[C](CN)CC1CO + [H] | 97.9 |
| C-H | N#CC1CCC(CN)CC1[CH]O + [H] | 95.8 |
| C-O | [CH2]C1CC(CN)CCC1C#N + [OH] | 95.2 |
| C-H | N#CC1CCC([CH]N)CC1CO + [H] | 92.1 |
| C-H | N#C[C]1CCC(CN)CC1CO + [H] | 90.9 |
| C-C | N#CC1[CH]CC(CN)CC1 + [CH2]O | 88.0 |
| C-N | [CH2]C1CCC(C#N)C(CO)C1 + [NH2] | 86.0 |
| C-C | N#CC1CC[CH]CC1CO + [CH2]N | 82.3 |